Conformers (calculated, isolated molecules, atoms numbered as in the SMILES, hydrogens last, machine-learned potential, ±0.4 kJ/mol):

Cl/C=C/C=C\C=C\C1CC1:

conformer: shape | ΔE (kJ/mol)
- 1: C2-C3-C4-C5 -179°; C4-C5-C6-C7 -180°; C6-C7-C8-C9 90° | 0.00
- 2: C2-C3-C4-C5 41°; C4-C5-C6-C7 -175°; C6-C7-C8-C9 16° | 12.57
- 3: C2-C3-C4-C5 -41°; C4-C5-C6-C7 175°; C6-C7-C8-C9 15° | 12.60
- 4: C2-C3-C4-C5 42°; C4-C5-C6-C7 -175°; C6-C7-C8-C9 -37° | 13.75
- 5: C2-C3-C4-C5 -174°; C4-C5-C6-C7 41°; C6-C7-C8-C9 -24° | 15.07

Cl/C=C/C=C/C=C/[C@@H]1CO1:

- 1: C2-C3-C4-C5 180°; C4-C5-C6-C7 -180°; C6-C7-C8-C9 -152° | 0.00
- 2: C2-C3-C4-C5 180°; C4-C5-C6-C7 -180°; C6-C7-C8-C9 68° | 2.09
- 3: C2-C3-C4-C5 -32°; C4-C5-C6-C7 -180°; C6-C7-C8-C9 -151° | 13.08
- 4: C2-C3-C4-C5 -180°; C4-C5-C6-C7 29°; C6-C7-C8-C9 69° | 15.15
- 5: C2-C3-C4-C5 32°; C4-C5-C6-C7 -179°; C6-C7-C8-C9 68° | 15.18